Calculated conformers (isolated molecules, atoms numbered as in the SMILES, hydrogens last, from a machine-learned potential, ±0.4 kJ/mol):

CC/C(=C\c1ccc(Cl)cc1)C1CC1:

{"conformer": "1", "shape": "C1-C2-C3-C4 -111°; C3-C4-C5-C6 41°; C2-C3-C12-C13 -95°", "energy_above_the_lowest_kj_per_mol": 0.00}
{"conformer": "2", "shape": "C1-C2-C3-C4 105°; C3-C4-C5-C6 -38°; C2-C3-C12-C13 -83°", "energy_above_the_lowest_kj_per_mol": 1.26}
{"conformer": "3", "shape": "C1-C2-C3-C4 131°; C3-C4-C5-C6 -139°; C2-C3-C12-C13 -78°", "energy_above_the_lowest_kj_per_mol": 2.88}

CC/C(=C/c1ccc(OC)cc1)C1CC1:

{"conformer": "1", "shape": "C1-C2-C3-C4 117°; C3-C4-C5-C6 35°; C7-C8-O9-C10 179°; C2-C3-C13-C14 -63°", "energy_above_the_lowest_kj_per_mol": 0.00}
{"conformer": "2", "shape": "C1-C2-C3-C4 117°; C3-C4-C5-C6 -147°; C7-C8-O9-C10 -179°; C2-C3-C13-C14 -62°", "energy_above_the_lowest_kj_per_mol": 0.10}
{"conformer": "3", "shape": "C1-C2-C3-C4 1°; C3-C4-C5-C6 -144°; C7-C8-O9-C10 180°; C2-C3-C13-C14 -136°", "energy_above_the_lowest_kj_per_mol": 1.92}

CC/C=C(/C(=O)O)C1CC1:

{"conformer": "1", "shape": "C1-C2-C3-C4 -118°; C3-C4-C5-O6 169°; C4-C5-O7-H17 179°; C3-C4-C8-C9 50°", "energy_above_the_lowest_kj_per_mol": 0.00}
{"conformer": "2", "shape": "C1-C2-C3-C4 116°; C3-C4-C5-O6 10°; C4-C5-O7-H17 179°; C3-C4-C8-C9 -117°", "energy_above_the_lowest_kj_per_mol": 0.73}
{"conformer": "3", "shape": "C1-C2-C3-C4 -124°; C3-C4-C5-O6 -169°; C4-C5-O7-H17 -178°; C3-C4-C8-C9 -121°", "energy_above_the_lowest_kj_per_mol": 0.91}
{"conformer": "4", "shape": "C1-C2-C3-C4 -126°; C3-C4-C5-O6 12°; C4-C5-O7-H17 178°; C3-C4-C8-C9 -119°", "energy_above_the_lowest_kj_per_mol": 1.64}

CC/C=C(\C(=O)O)C1CC1:

{"conformer": "1", "shape": "C1-C2-C3-C4 96°; C3-C4-C5-O6 -26°; C4-C5-O7-H17 179°; C3-C4-C8-C9 101°", "energy_above_the_lowest_kj_per_mol": 0.00}
{"conformer": "2", "shape": "C1-C2-C3-C4 127°; C3-C4-C5-O6 25°; C4-C5-O7-H17 -180°; C3-C4-C8-C9 -31°", "energy_above_the_lowest_kj_per_mol": 1.97}
{"conformer": "3", "shape": "C1-C2-C3-C4 -101°; C3-C4-C5-O6 -150°; C4-C5-O7-H17 180°; C3-C4-C8-C9 -29°", "energy_above_the_lowest_kj_per_mol": 3.79}
{"conformer": "4", "shape": "C1-C2-C3-C4 123°; C3-C4-C5-O6 -151°; C4-C5-O7-H17 180°; C3-C4-C8-C9 -30°", "energy_above_the_lowest_kj_per_mol": 5.69}
{"conformer": "5", "shape": "C1-C2-C3-C4 131°; C3-C4-C5-O6 -160°; C4-C5-O7-H17 180°; C3-C4-C8-C9 32°", "energy_above_the_lowest_kj_per_mol": 8.81}